# Calculated geometry of C[C@@H]1C[C@@H]2NCC[C@@]2(CS(N)(=O)=O)O1, C8H16N2O3S (gas phase, Å, at the energy minimum)

Rotational constants (GHz): 0.952, 0.537, 0.443

30
C[C@@H]1C[C@@H]2NCC[C@@]2(CS(N)(=O)=O)O1 C8H16N2O3S
H -3.111 -0.117 -0.744
H -1.660 -2.309 -0.490
O -1.982 1.680 -1.927
N -0.460 -0.002 -2.894
H -0.801 -0.748 -2.281
C -0.338 -1.083 0.490
H 1.585 -1.097 -0.535
C 1.587 -0.426 1.566
O 0.578 0.625 1.678
H -0.661 -1.439 1.481
H 1.226 1.011 -0.764
H 3.183 0.846 2.228
H -2.022 0.530 1.953
H -3.139 -1.106 0.729
H 0.473 -0.148 -3.254
C 0.195 1.277 -0.541
C -0.356 0.425 0.622
H 3.032 0.745 0.472
H 1.413 -2.406 0.644
S -0.593 1.432 -2.138
H 0.208 2.306 -0.174
C -2.510 -0.502 0.073
N -1.385 -1.336 -0.483
C 2.961 0.177 1.398
C 1.141 -1.377 0.420
H 1.548 -0.977 2.509
H -2.200 1.622 0.565
H 3.713 -0.612 1.379
C -1.840 0.650 0.886
O 0.214 2.358 -2.867